## Calculated tautomeric equilibria (gas phase, 298.15 K, ±2 kJ/mol)

| tautomer A | tautomer B | ΔH (A to B) (kJ/mol) | ΔG (A to B) (kJ/mol) |
| --- | --- | --- | --- |
| C=CCCC(C=CO)SC | C=CCCC(CC=O)SC | -21 | -23 |
| NC(O)=NC(S)=Nc1ccccc1 | NC(=O)NC(=S)Nc1ccccc1 | -57 | -56 |
| NC(=O)NC(S)=Nc1ccccc1 | NC(=O)NC(=S)Nc1ccccc1 | -29 | -24 |
| NC(=O)N=C(S)Nc1ccccc1 | NC(=O)NC(=S)Nc1ccccc1 | -37 | -35 |
| N=C(O)N=C(S)Nc1ccccc1 | NC(=O)NC(=S)Nc1ccccc1 | -113 | -112 |
| C#CCC=NC(C=C)c1ccc(F)cc1 | C#CC=CNC(C=C)c1ccc(F)cc1 | -13 | -11 |
| OC1=C(C2CCC2)CCO1 | O=C1OCCC1C1CCC1 | -99 | -97 |